Conformers (computed, gas phase, atoms numbered as in the SMILES, hydrogens last, ±0.1 kcal/mol):

CN(c1cncc2c1OCC2)[C@]12CNCS[C@H]1CCCS2

conformer	shape	relative energy (kcal/mol)
1	C1-N2-C3-C4 135°; C1-N2-C12-C13 -48°	0.00
2	C1-N2-C3-C4 -83°; C1-N2-C12-C13 -64°	0.56
3	C1-N2-C3-C4 -133°; C1-N2-C12-C13 157°	1.36
4	C1-N2-C3-C4 -91°; C1-N2-C12-C13 -165°	1.90

CN(c1cncc2c1OCC2)[C@]12CNCS[C@@H]1CCCS2

conformer	shape	relative energy (kcal/mol)
1	C1-N2-C3-C4 71°; C1-N2-C12-C13 -45°; N2 on C12 axial; S21 on C12 equatorial; C18 on C17 equatorial; N2 on C12 axial; C13 on C12 equatorial; S16 on C17 equatorial	0.00
2	C1-N2-C3-C4 -61°; C1-N2-C12-C13 169°	0.67
3	C1-N2-C3-C4 -63°; C1-N2-C12-C13 169°	0.71
4	C1-N2-C3-C4 117°; C1-N2-C12-C13 -153°; N2 on C12 axial; S21 on C12 equatorial; C18 on C17 equatorial; N2 on C12 axial; C13 on C12 equatorial; S16 on C17 equatorial	1.00
5	C1-N2-C3-C4 -123°; C1-N2-C12-C13 -72°; N2 on C12 axial; S21 on C12 equatorial; C18 on C17 equatorial; N2 on C12 axial; C13 on C12 equatorial; S16 on C17 equatorial	1.98

CN(c1cnccc1NC(=O)n1cnc2ccccc21)C(C)(C)C

conformer	shape	relative energy (kcal/mol)
1	C1-N2-C3-C4 -56°; C7-C8-N9-C10 -6°; C8-N9-C10-O11 -2°; N9-C10-N12-C13 161°; C1-N2-C21-C22 -55°	0.00
2	C1-N2-C3-C4 -54°; C7-C8-N9-C10 -9°; C8-N9-C10-O11 -1°; N9-C10-N12-C13 -10°; C1-N2-C21-C22 -55°	1.21
3	C1-N2-C3-C4 -56°; C7-C8-N9-C10 1°; C8-N9-C10-O11 0°; N9-C10-N12-C13 10°; C1-N2-C21-C22 -56°	1.28

CN(c1cnccn1)[C@H]1CCC[C@]23CCS[C@H]2CN[C@H]13

conformer	shape	relative energy (kcal/mol)
1	C1-N2-C3-C4 -1°; C1-N2-C9-C10 -50°; N2 on C9 equatorial; C14 on C13 equatorial; C17 on C13 axial; N19 on C20 equatorial	0.00
2	C1-N2-C3-C4 -5°; C1-N2-C9-C10 131°	2.30
3	C1-N2-C3-C4 -171°; C1-N2-C9-C10 -42°	2.53
4	C1-N2-C3-C4 5°; C1-N2-C9-C10 103°; N2 on C9 equatorial; C14 on C13 equatorial; C17 on C13 axial; N19 on C20 equatorial	2.94

CN(c1cnccn1)[C@H]1CCC[C@]23CCS[C@@H]2CN[C@@H]13

conformer	shape	relative energy (kcal/mol)
1	C1-N2-C3-C4 171°; C1-N2-C9-C10 -5°; N2 on C9 axial; C14 on C13 axial; C17 on C13 equatorial; N19 on C20 equatorial	0.00
2	C1-N2-C3-C4 -45°; C1-N2-C9-C10 39°; N2 on C9 axial; C14 on C13 axial; C17 on C13 equatorial; N19 on C20 equatorial; hydrogen bond N19-H···N8 2.22 Å	1.47
3	C1-N2-C3-C4 -176°; C1-N2-C9-C10 -18°	1.74

CN(c1cnccn1)[C@H]1CCC[C@@]23CCS[C@H]2CN[C@@H]13

conformer	shape	relative energy (kcal/mol)
1	C1-N2-C3-C4 9°; C1-N2-C9-C10 -42°; N2 on C9 equatorial; C14 on C13 axial; C17 on C13 equatorial; N19 on C20 axial	0.00
2	C1-N2-C3-C4 -174°; C1-N2-C9-C10 -34°; N2 on C9 equatorial; C14 on C13 axial; C17 on C13 equatorial; N19 on C20 axial	1.07
3	C1-N2-C3-C4 -173°; C1-N2-C9-C10 -40°; N2 on C9 equatorial; C14 on C13 axial; C17 on C13 equatorial; N19 on C20 axial	1.37
4	C1-N2-C3-C4 10°; C1-N2-C9-C10 -51°; N2 on C9 equatorial; C14 on C13 axial; C17 on C13 equatorial; N19 on C20 axial	2.48
5	C1-N2-C3-C4 170°; C1-N2-C9-C10 126°; N2 on C9 equatorial; C14 on C13 axial; C17 on C13 equatorial; N19 on C20 axial	3.64